Bond strengths, calculated (isolated molecules, 298.15 K, machine-learned potential, ±1.8 kJ/mol)

**COCC1=CC1**

bond: radicals formed, bond dissociation enthalpy (kJ/mol)
C-O: C[O] (methoxy radical) + [CH2]C1=CC1, 285.6
C-H: CO[CH]C1=CC1 + [H] (hydrogen atom), 327.2
C-O: [CH3] (methyl radical) + [O]CC1=CC1, 351.3
C-H: [CH2]OCC1=CC1 + [H] (hydrogen atom), 403.0
C-C: [CH2]OC + [C]1=CC1, 404.0
C-H: COCC1=C[CH]1 + [H] (hydrogen atom), 415.3
C-H: COCC1=[C]C1 + [H] (hydrogen atom), 454.4

**C=CCC(=O)CCN**

C-C: [CH2]C=C (allyl radical) + NCC[C]=O, 289.4
C-C: [CH2]C(=O)CC=C + [CH2]N, 326.7
C-H: C=C[CH]C(=O)CCN + [H] (hydrogen atom), 336.4
C-C: C=CC[C]=O + [CH2]CN, 357.2
C-N: [CH2]CC(=O)CC=C + [NH2] (amino radical), 363.1
C-H: C=CCC(=O)C[CH]N + [H] (hydrogen atom), 384.4
C-H: C=CCC(=O)[CH]CN + [H] (hydrogen atom), 392.3
C-C: [CH]=C (vinyl radical) + [CH2]C(=O)CCN, 394.4
N-H: C=CCC(=O)CC[NH] + [H] (hydrogen atom), 421.8
C-H: C=[C]CC(=O)CCN + [H] (hydrogen atom), 453.3
C-H: [CH]=CCC(=O)CCN + [H] (hydrogen atom), 463.9